# Reaction thermochemistry, computed (gas phase, 298.15 K, from a machine-learned potential, ±0.7 kcal/mol)

reaction	type	ΔH (kcal/mol)	ΔG (kcal/mol)
CC(=O)CC(=O)N(C)CC(C)(C)C + methanol, CO = COC(C)(O)CC(=O)N(C)CC(C)(C)C	addition of methanol to the carbonyl group	-12.8	1.5
FC(F)(F)OC1CCC(OC(F)(F)F)CC1 + chlorine, ClCl = FC(F)(F)OC1CCC(OC(F)(F)F)C(Cl)C1 + hydrogen chloride, Cl	chlorination of a saturated carbon	-28.8	-28.0
C=Cn1cncn1 + 1,3-butadiene, C=CC=C = C1=CCC(n2cncn2)CC1	Diels-Alder reaction with 1,3-butadiene	-40.6	-26.2
CC(=O)CCO[SiH3] + water, O = CC(O)(O)CCO[SiH3]	hydration of the carbonyl group	-7.8	4.7